## Geometry and vibrations of COC(=O)[C@@]1([C@@H](C)c2cocn2)c2cc(O)[nH]c2CC[C@H]1CCO, C17H22N2O5 (calculated, gas phase, Å, at the energy minimum)

46
COC(=O)[C@@]1([C@@H](C)c2cocn2)c2cc(O)[nH]c2CC[C@H]1CCO C17H22N2O5
H -1.532 -2.977 -0.141
C 1.429 0.641 1.177
N -2.179 2.101 -1.765
H -0.639 -2.288 1.739
C -0.469 -1.273 2.102
O -1.910 0.955 -3.650
C -1.247 -1.069 3.390
H 1.441 2.613 3.727
H 0.595 -1.216 2.337
O 2.617 -2.677 -3.186
C -1.981 -0.866 0.136
O -0.832 0.092 4.094
H -0.549 2.246 0.157
C -0.885 -0.255 1.018
H -0.032 0.115 -3.281
C 1.995 -0.951 -1.487
H -0.599 0.762 3.446
H 0.937 3.277 -1.533
C 0.768 -0.803 -0.750
H -2.402 -0.101 -0.511
C -0.948 1.441 -1.721
C -0.023 1.613 -0.559
C 0.324 0.273 0.193
N 0.564 -2.541 -2.114
H 1.799 1.753 -1.732
H 2.298 1.051 3.637
H -2.320 -1.016 3.174
H 2.897 -0.377 -1.375
O 0.969 1.506 2.108
C -2.680 1.773 -2.907
H -1.324 0.616 1.511
C -0.797 0.752 -2.877
C 1.231 2.359 -1.028
H -3.623 2.071 -3.328
H 1.882 2.626 -0.196
H -2.791 -1.204 0.785
H 0.215 -3.364 -2.569
H -1.087 -1.906 4.068
C 1.816 -2.035 -2.300
H -2.146 -2.175 -1.571
C -0.088 -1.790 -1.157
H 3.482 -2.265 -3.159
O 2.569 0.260 1.159
C -1.484 -2.044 -0.712
H 2.791 2.386 2.578
C 1.949 1.912 3.075

Frequencies (harmonic, cm-1): 33, 45, 60, 63, 74, 81, 100, 100, 126, 133, 153, 162, 183, 206, 211, 223, 227, 245, 256, 266, 280, 288, 315, 320, 328, 342, 364, 391, 398, 434, 448, 459, 503, 538, 584, 626, 640, 653, 677, 687, 703, 730, 761, 767, 776, 801, 803, 822, 852, 876, 888, 926, 930, 941, 958, 991, 1008, 1020, 1033, 1036, 1056, 1061, 1088, 1105, 1107, 1109, 1118, 1146, 1156, 1163, 1179, 1186, 1190, 1195, 1217, 1220, 1222, 1243, 1247, 1252, 1262, 1287, 1322, 1327, 1335, 1340, 1357, 1377, 1382, 1386, 1406, 1408, 1415, 1448, 1479, 1488, 1494, 1495, 1497, 1501, 1505, 1510, 1516, 1525, 1539, 1552, 1601, 1619, 1656, 1796, 2994, 3009, 3031, 3042, 3046, 3048, 3052, 3065, 3071, 3088, 3092, 3119, 3126, 3127, 3151, 3178, 3265, 3280, 3286, 3679, 3805, 3863
Zero-point energy: 10.374 eV
Entropy at 298.15 K (vibrations below 60 cm^-1 counted as 60): 663.8 J/(mol K)
Rotational constants (GHz): 0.308, 0.216, 0.189